# Vibrations, computed (isolated molecules, harmonic)

## CSc1ccc(NC(=O)c2ccc(C(N)=O)cc2)cn1, C14H13N3O2S

Harmonic vibrations (cm^-1): 19, 25, 38, 55, 66, 74, 86, 118, 154, 168, 176, 190, 245, 274, 326, 331, 361, 379, 394, 413, 415, 434, 472, 499, 518, 522, 551, 562, 628, 640, 648, 695, 705, 735, 747, 749, 779, 799, 849, 850, 862, 883, 908, 918, 983, 989, 991, 997, 1000, 1034, 1037, 1096, 1116, 1132, 1146, 1155, 1171, 1202, 1252, 1282, 1310, 1320, 1331, 1336, 1359, 1386, 1397, 1432, 1464, 1481, 1507, 1540, 1557, 1613, 1617, 1629, 1646, 1663, 1740, 1759, 3062, 3140, 3160, 3164, 3179, 3189, 3196, 3213, 3214, 3254, 3599, 3631, 3732
Zero-point energy: 661.9 kJ/mol
Entropy at 298.15 K (vibrations below 60 cm^-1 counted as 60): 589.5 J/(mol K)
Rotational constants (GHz): 1.340, 0.090, 0.085

## OB(O)c1cc(-c2ccccc2)n[nH]1, C9H9BN2O2

Harmonic vibrations (cm^-1): 6, 51, 79, 83, 155, 175, 262, 305, 391, 404, 406, 489, 498, 506, 541, 598, 599, 626, 646, 699, 703, 708, 728, 778, 821, 858, 934, 967, 987, 990, 1006, 1018, 1022, 1038, 1048, 1076, 1102, 1168, 1172, 1200, 1224, 1262, 1316, 1338, 1359, 1413, 1434, 1461, 1484, 1494, 1554, 1603, 1633, 1659, 3179, 3186, 3196, 3206, 3213, 3250, 3665, 3862, 3892
Zero-point energy: 464.9 kJ/mol
Entropy at 298.15 K (vibrations below 60 cm^-1 counted as 60): 453.3 J/(mol K)
Rotational constants (GHz): 2.323, 0.306, 0.271